Electron affinities of radicals, calculated (gas phase, 298.15 K, machine-learned potential, ±1.9 kJ/mol):

| radical | anion | electron affinity (kJ/mol) |
| --- | --- | --- |
| O=C[CH]N=CCC1CC1 | O=C[CH-]N=CCC1CC1 | 185.0 |
| O=C[CH]N=CCF | O=C[CH-]N=CCF | 230.5 |
| O=C[CH]N=CCS | O=C[CH-]N=CCS | 210.3 |
| O=CCN=CC[S] | O=CCN=CC[S-] | 248.2 |
| O=C[CH]N=CC[N+](=O)[O-] | O=C[CH-]N=CC[N+](=O)[O-] | 249.4 |
| O=[N+]([O-])CN=CC[S] | O=[N+]([O-])CN=CC[S-] | 267.6 |
| [O]CC=NCC1CC1 | [O-]CC=NCC1CC1 | 204.7 |